One bond to hydrogen stretched or pressed: calculated positions (Å) and forces (kcal/mol/Å, ±0.2); atoms in the order of the SMILES, hydrogens last

molecule,bond,relaxed length (Å),length (Å),"force on H, away from its neighbour (kcal/mol/Å)",energy above the relaxed shape (kcal/mol)
O=[N+]([O-])c1ccc(C[C@@H](Cl)C(F)(F)F)cc1,C15–H22,1.080,1.297,-96.8,12.8

O=[N+]([O-])c1ccc(C[C@@H](Cl)C(F)(F)F)cc1

atom,x (Å),y (Å),z (Å),Fx (kcal/mol/Å),Fy (kcal/mol/Å),Fz (kcal/mol/Å)
O1,-3.859,2.661,-1.252,0.0,-0.1,0.0
N2,-3.236,1.847,-1.916,0.6,-0.1,0.0
O3,-3.555,1.461,-3.030,-0.3,0.0,-0.2
C4,-2.007,1.293,-1.332,0.5,0.6,1.8
C5,-1.613,1.721,-0.073,-0.3,-0.1,-0.4
C6,-0.449,1.195,0.466,-0.8,0.4,-0.7
C7,0.308,0.257,-0.238,4.0,-4.7,-3.0
C8,1.554,-0.318,0.377,0.4,0.4,0.4
C9,1.241,-1.429,1.372,-0.7,-0.1,0.3
Cl10,0.508,-2.829,0.563,0.1,-0.2,0.2
C11,2.490,-1.883,2.110,0.4,-0.1,-0.4
F12,2.231,-2.848,2.984,-0.2,-0.2,0.2
F13,3.434,-2.319,1.278,0.0,0.1,0.0
F14,2.999,-0.848,2.793,0.1,0.3,0.2
C15,-0.118,-0.150,-1.502,46.3,-57.4,-43.8
C16,-1.279,0.366,-2.060,2.3,-4.0,-4.1
H17,-2.208,2.450,0.454,-0.1,0.1,0.1
H18,-0.120,1.525,1.443,0.2,-0.2,-0.2
H19,2.092,0.464,0.913,0.1,0.0,0.2
H20,2.215,-0.714,-0.392,-0.4,0.1,-0.2
H21,0.532,-1.092,2.127,0.1,0.0,-0.1
H22,0.578,-1.023,-2.163,-51.8,65.1,49.5
H23,-1.623,0.064,-3.036,-0.3,0.3,0.2